Isomers (computed, isolated molecules, 298.15 K)

C3H9NSi (±0.007 eV):

isomer: relative enthalpy (eV)
C/C=N/C[SiH3]: 0.000
C/C=N\C[SiH3]: 0.114

C11H12FN3O6S (±0.014 eV):

C[C@@H](F)O[C@@]1(C(=O)S[C@H](O)C(N)=O)Cc2nc(/C=N/O)oc21: 0.011
C[C@@H](F)O[C@@]1(C(=O)S[C@@H](O)C(N)=O)Cc2nc(/C=N/O)oc21: 0.000
C[C@@H](F)O[C@@]1(C(=O)S[C@@H](O)C(N)=O)Cc2nc(/C=N\O)oc21: 0.093
C[C@@H](F)O[C@@]1(C(=O)S[C@H](O)C(N)=O)Cc2nc(/C=N\O)oc21: 0.087

C14H24N4O3S (±0.014 eV):

CCC(C)(C)[C@@H]1CCN(CO)[C@@H]1NS(=O)(=O)c1cccnn1: 0.022
CCC(C)(C)[C@@H]1CCN(CO)[C@H]1NS(=O)(=O)c1cccnn1: 0.000

C15H16N2OS (±0.013 eV):

O=C(c1nncc2ccccc12)[C@@H]1CCCC[C@H]1S: 0.003
O=C(c1nncc2ccccc12)[C@@H]1CCCC[C@@H]1S: 0.000